## Bonds broken and formed (computed, gas phase, 298.15 K, bond dissociation enthalpies in kcal/mol, machine-learned potential, ±0.6 kcal/mol)

C=CN1CCC(c2ccccc2)CC1=O + hydrogen sulfide, S → thiophenol, Sc1ccccc1 + C=CN1CCCCC1=O: ΔH 6.1 kcal/mol
  broken: C-C in C=CN1CCC(c2ccccc2)CC1=O 102.2, S-H in hydrogen sulfide, S 90.9
  formed: C-S in thiophenol, Sc1ccccc1 87.6, C-H in C=CN1CCCCC1=O 99.4